**Deprotonation enthalpies of O=[N+]([O-])OCCCO, calculated (gas phase, 298.15 K, machine-learned potential, ±0.02 eV)**

ion formed            atom  deprotonation enthalpy (eV)
O=[N+]([O-])OCCC[O-]  O     15.804